Bond strengths, calculated (isolated molecules, 298.15 K, ±2 kJ/mol)

CC(=O)CNc1cccc([N+](=O)[O-])c1:

bond,radicals formed,bond dissociation enthalpy (kJ/mol)
C-N,[CH2]C(C)=O + [NH]c1cccc([N+](=O)[O-])c1,299
C-N,CC(=O)CNc1c[c]ccc1 + O=[N+][O-],312
C-C,C[C]=O + [CH2]Nc1cccc([N+](=O)[O-])c1,321
C-H,CC(=O)[CH]Nc1cccc([N+](=O)[O-])c1 + [H],325
C-C,[CH3] + O=[C]CNc1cccc([N+](=O)[O-])c1,368
N-H,CC(=O)C[N]c1cccc([N+](=O)[O-])c1 + [H],389
C-H,[CH2]C(=O)CNc1cccc([N+](=O)[O-])c1 + [H],403
C-N,CC(=O)C[NH] + O=[N+]([O-])c1c[c]ccc1,432
C-H,CC(=O)CNc1c[c]cc([N+](=O)[O-])c1 + [H],474
C-H,CC(=O)CNc1[c]ccc([N+](=O)[O-])c1 + [H],476
C-H,CC(=O)CNc1[c]c([N+](=O)[O-])ccc1 + [H],483
C-H,CC(=O)CNc1cc[c]c([N+](=O)[O-])c1 + [H],488

CC(=O)CNc1ccccc1:

bond,radicals formed,bond dissociation enthalpy (kJ/mol)
C-N,[CH2]C(C)=O + [NH]c1ccccc1,286
C-H,CC(=O)[CH]Nc1ccccc1 + [H],316
C-C,C[C]=O + [CH2]Nc1ccccc1,317
C-C,[CH3] + O=[C]CNc1ccccc1,365
N-H,CC(=O)C[N]c1ccccc1 + [H],376
C-H,[CH2]C(=O)CNc1ccccc1 + [H],402
C-N,CC(=O)C[NH] + [c]1ccccc1,423
C-H,CC(=O)CNc1c[c]ccc1 + [H],470
C-H,CC(=O)CNc1[c]cccc1 + [H],471
C-H,CC(=O)CNc1cc[c]cc1 + [H],476

CC(=O)NCNc1cccc(-c2ccccc2)c1:

bond,radicals formed,bond dissociation enthalpy (kJ/mol)
C-N,[CH2]NC(C)=O + [NH]c1cccc(-c2ccccc2)c1,291
C-C,[CH3] + O=[C]NCNc1cccc(-c2ccccc2)c1,369
N-H,CC(=O)NC[N]c1cccc(-c2ccccc2)c1 + [H],374
C-N,CC([NH])=O + [CH2]Nc1cccc(-c2ccccc2)c1,374
C-H,CC(=O)N[CH]Nc1cccc(-c2ccccc2)c1 + [H],388
C-N,C[C]=O + [NH]CNc1cccc(-c2ccccc2)c1,407
C-H,[CH2]C(=O)NCNc1cccc(-c2ccccc2)c1 + [H],407
C-N,CC(=O)NC[NH] + [c]1cccc(-c2ccccc2)c1,424
N-H,CC(=O)[N]CNc1cccc(-c2ccccc2)c1 + [H],451
C-H,CC(=O)NCNc1[c]c(-c2ccccc2)ccc1 + [H],461
C-H,CC(=O)NCNc1[c]ccc(-c2ccccc2)c1 + [H],464
C-H,CC(=O)NCNc1c[c]cc(-c2ccccc2)c1 + [H],465
C-H,CC(=O)NCNc1cccc(-c2[c]cccc2)c1 + [H],466
C-H,CC(=O)NCNc1cccc(-c2c[c]ccc2)c1 + [H],470
C-H,CC(=O)NCNc1cc[c]c(-c2ccccc2)c1 + [H],471
C-H,CC(=O)NCNc1cccc(-c2cc[c]cc2)c1 + [H],472
C-C,CC(=O)NCNc1c[c]ccc1 + [c]1ccccc1,488